Conformers of C#Cc1nnncc1[C@@H](O)c1ccccn1 (computed, isolated molecules, atoms numbered as in the SMILES, hydrogens last, ±0.1 kcal/mol)

conformer: shape, ΔE (kcal/mol)
1: C7-C8-C9-O10 -36°; C8-C9-O10-H20 118°; C8-C9-C11-C12 65°; hydrogen bond O10-H···N16 1.91 Å, 0.00
2: C7-C8-C9-O10 115°; C8-C9-O10-H20 131°; C8-C9-C11-C12 47°; hydrogen bond O10-H···N16 1.94 Å, 1.86